Reaction enthalpies from bond strengths, computed (gas phase, 298.15 K, bond dissociation enthalpies in kJ/mol, machine-learned potential, ±3 kJ/mol)

CN(CO)C(=O)Cc1ccc(C(F)(F)F)cc1 + Cl → FC(F)(F)c1ccc(Cl)cc1 + CC(=O)N(C)CO
Broken: C-C in CN(CO)C(=O)Cc1ccc(C(F)(F)F)cc1 417.3, Cl-H in Cl 431.1
Formed: C-Cl in FC(F)(F)c1ccc(Cl)cc1 404.6, C-H in CC(=O)N(C)CO 413.8
ΔH = 848.4 - 818.4 = 30.0 kJ/mol